# Heats of reaction (computed, isolated molecules, 298.15 K, from a machine-learned potential, ±3 kJ/mol)

reaction: type; ΔH (kJ/mol); ΔG (kJ/mol); log10 K
CNC(=S)NC(=O)OC + O → CNC(=S)NC(=O)O + CO: reverse of the esterification with methanol; 20.7; 16.3; -2.9
CNC(=O)NC(=S)NC + O → CNC(=S)NC(=O)O + CN: reverse of the condensation of the acid with methylamine; 25.4; 25.1; -4.4
O=C(O)NC(=S)NCCl + Cl → CNC(=S)NC(=O)O + ClCl: reverse of the chlorination of a saturated carbon; 115.3; 112.5; -19.7
CNC(N)=S + O=C(O)O → CNC(=S)NC(=O)O + O: reverse of the hydrolysis of the C(=O)-N bond; -29.5; -23.6; 4.1
FC(F)(F)ONC(=S)NCCl + Cl → CNC(=S)NOC(F)(F)F + ClCl: reverse of the chlorination of a saturated carbon; 114.8; 110.9; -19.4
COC(=O)O + NCNC(N)=S → COC(=O)NC(=S)NCN + O: reverse of the hydrolysis of the C(=O)-N bond; -27.4; -21.3; 3.7
NCNC(=S)NC(=O)OCCl + Cl → COC(=O)NC(=S)NCN + ClCl: reverse of the chlorination of a saturated carbon; 107.1; 104.8; -18.4
CO + NCNC(=S)NC(=O)O → COC(=O)NC(=S)NCN + O: reverse of the hydrolysis of the C(=O)-O bond; -21.0; -16.3; 2.9
COC(=O)NC(=S)NC(N)Cl + Cl → COC(=O)NC(=S)NCN + ClCl: reverse of the chlorination of a saturated carbon; 121.3; 119.3; -20.9
COC(Cl)NC(=S)NC(C)(C)C + Cl → COCNC(=S)NC(C)(C)C + ClCl: reverse of the chlorination of a saturated carbon; 129.7; 125.8; -22.0
CC + COCNC(=S)NC(C)C → COCNC(=S)NC(C)(C)C + C: reverse of the exchange of groups with methane; -11.8; -5.1; 0.9
CC(C)(C)NC(=S)NCOCCl + Cl → COCNC(=S)NC(C)(C)C + ClCl: reverse of the chlorination of a saturated carbon; 132.0; 127.8; -22.4
COC(Cl)NC(=S)NCl + Cl → COCNC(=S)NCl + ClCl: reverse of the chlorination of a saturated carbon; 127.9; 126.4; -22.2
S=C(NCl)NCOCCl + Cl → COCNC(=S)NCl + ClCl: reverse of the chlorination of a saturated carbon; 128.3; 125.5; -22.0
NC(=S)NCOCCl + Cl → COCNC(N)=S + ClCl: reverse of the chlorination of a saturated carbon; 121.4; 118.9; -20.8
COC(Cl)NC(N)=S + Cl → COCNC(N)=S + ClCl: reverse of the chlorination of a saturated carbon; 127.0; 125.0; -21.9
FC(F)(F)NC(=S)NOCCl + Cl → CONC(=S)NC(F)(F)F + ClCl: reverse of the chlorination of a saturated carbon; 123.7; 120.3; -21.1
CONC(=S)Nc1ccc(C(F)(F)F)c([N+](=O)[O-])c1 + O → CONC(=S)Nc1ccc(C(F)(F)F)cc1 + O[N+](=O)[O-]: reverse of the nitration of the aromatic ring with nitric acid; 91.7; 83.7; -14.7
CONC(=S)Nc1ccc(C(F)(F)F)cc1Cl + Cl → CONC(=S)Nc1ccc(C(F)(F)F)cc1 + ClCl: reverse of the chlorination of the aromatic ring; 122.0; 118.5; -20.8
CONC(=S)Nc1ccc(C(F)(F)F)c(Cl)c1 + Cl → CONC(=S)Nc1ccc(C(F)(F)F)cc1 + ClCl: reverse of the chlorination of the aromatic ring; 108.4; 104.8; -18.4
CONC(=S)Nc1ccc(C)cc1 + FC(F)F → CONC(=S)Nc1ccc(C(F)(F)F)cc1 + C: reverse of the exchange of groups with methane; -22.4; -11.3; 2.0
COc1ccc(NC(=S)NS(C)=O)c([N+](=O)[O-])c1 + O → COc1ccc(NC(=S)NS(C)=O)cc1 + O[N+](=O)[O-]: reverse of the nitration of the aromatic ring with nitric acid; 112.0; 103.7; -18.2
COc1ccc(NC(=S)NS(C)=O)c(Cl)c1 + Cl → COc1ccc(NC(=S)NS(C)=O)cc1 + ClCl: reverse of the chlorination of the aromatic ring; 117.9; 113.9; -20.0
COc1ccc(NC(=S)NS(C)=O)cc1Cl + Cl → COc1ccc(NC(=S)NS(C)=O)cc1 + ClCl: reverse of the chlorination of the aromatic ring; 111.2; 107.4; -18.8
COc1ccc(NC(=S)NS(=O)CCl)cc1 + Cl → COc1ccc(NC(=S)NS(C)=O)cc1 + ClCl: reverse of the chlorination of a saturated carbon; 100.1; 97.1; -17.0
NC(=S)Nc1ccc(OCCl)cc1 + Cl → COc1ccc(NC(N)=S)cc1 + ClCl: reverse of the chlorination of a saturated carbon; 124.5; 120.9; -21.2
COc1ccc(NC(N)=S)cc1[N+](=O)[O-] + O → COc1ccc(NC(N)=S)cc1 + O[N+](=O)[O-]: reverse of the nitration of the aromatic ring with nitric acid; 97.6; 91.9; -16.1
COc1ccc(NC(N)=S)c(Cl)c1 + Cl → COc1ccc(NC(N)=S)cc1 + ClCl: reverse of the chlorination of the aromatic ring; 119.2; 116.1; -20.3
COc1ccc(NC(N)=S)c([N+](=O)[O-])c1 + O → COc1ccc(NC(N)=S)cc1 + O[N+](=O)[O-]: reverse of the nitration of the aromatic ring with nitric acid; 116.3; 108.2; -19.0
CP(CCl)NC(=S)NCO + Cl → CP(C)NC(=S)NCO + ClCl: reverse of the chlorination of a saturated carbon; 109.7; 106.2; -18.6
CP(C)NC(=S)NC=O + [H][H] → CP(C)NC(=S)NCO: reverse of the loss of hydrogen from the alcohol; -39.2; -4.2; 0.7
CP(C)NC(=S)NC(O)Cl + Cl → CP(C)NC(=S)NCO + ClCl: reverse of the chlorination of a saturated carbon; 125.1; 121.0; -21.2
O=CNC(=S)NS(=O)(=O)CCl + Cl → CS(=O)(=O)NC(=S)NC=O + ClCl: reverse of the chlorination of a saturated carbon; 94.1; 90.6; -15.9
CS(=O)(=O)NC(=S)NC(=O)O + O → CS(=O)(=O)NC(=S)NC=O + OO: reverse of the oxidation of the C(=O)-H group with hydrogen peroxide; 350.8; 345.2; -60.5
CS(=O)(=O)NC(N)=S + O=CO → CS(=O)(=O)NC(=S)NC=O + O: reverse of the hydrolysis of the C(=O)-N bond; 16.9; 23.6; -4.1